**Computed enthalpies of homolysis (isolated molecules, 298.15 K, some bonds left out, ±2 kJ/mol)**

**CSC1(S(N)(=O)=O)OCCCS1**

bond: radicals formed, enthalpy of homolysis (kJ/mol)
- C-S: [CH3] (methyl radical) + NS(=O)(=O)C1([S])OCCCS1, 307
- C-S: C[S] + NS(=O)(=O)[C]1OCCCS1, 277
- C-S: CS[C]1OCCCS1 + N[S](=O)=O, 260
- C-H: [CH2]SC1(S(N)(=O)=O)OCCCS1 + [H] (hydrogen atom), 401
- N-H: CSC1(S([NH])(=O)=O)OCCCS1 + [H] (hydrogen atom), 455
- C-H: CSC1(S(N)(=O)=O)O[CH]CCS1 + [H] (hydrogen atom), 411
- C-H: CSC1(S(N)(=O)=O)OC[CH]CS1 + [H] (hydrogen atom), 418
- C-H: CSC1(S(N)(=O)=O)OCC[CH]S1 + [H] (hydrogen atom), 395

**CSC1(SCC#N)CCNC1**

- C-S: [CH3] (methyl radical) + N#CCSC1([S])CCNC1, 308
- C-S: C[S] + N#CCS[C]1CCNC1, 287
- C-S: CS[C]1CCNC1 + N#CC[S], 294
- C-S: CSC1([S])CCNC1 + [CH2]C#N, 269
- C-C: [CH2]SC1(SC)CCNC1 + [C]#N, 465
- C-H: [CH2]SC1(SCC#N)CCNC1 + [H] (hydrogen atom), 394
- C-H: CSC1(S[CH]C#N)CCNC1 + [H] (hydrogen atom), 361
- C-H: CSC1(SCC#N)[CH]CNC1 + [H] (hydrogen atom), 405
- C-H: CSC1(SCC#N)C[CH]NC1 + [H] (hydrogen atom), 385
- N-H: CSC1(SCC#N)CC[N]C1 + [H] (hydrogen atom), 389
- C-H: CSC1(SCC#N)[CH]NCC1 + [H] (hydrogen atom), 378